Calculated electron affinities of radicals (isolated molecules, 298.15 K, machine-learned potential, ±0.5 kcal/mol)

radical	anion	electron affinity (kcal/mol)
C[N]c1nnc(NO)o1	C[N-]c1nnc(NO)o1	52.7
CNc1nnc([N]O)o1	CNc1nnc([N-]O)o1	43.4
CNc1nnc(N[O])o1	CNc1nnc(N[O-])o1	31.8
C[N]c1nnc(S)[nH]1	C[N-]c1nnc(S)[nH]1	46.6
CNc1nnc([S])[nH]1	CNc1nnc([S-])[nH]1	57.0
CNC1=NN=C(S)[N]1	CNc1nnc(S)[n-]1	57.9
C[N]c1nncc(O)n1	C[N-]c1nncc(O)n1	61.8
CNc1nncc([O])n1	CNc1nncc([O-])n1	77.6
C[N]c1nocc1Cl	C[N-]c1nocc1Cl	50.8
C[N]c1nsc(S)n1	C[N-]c1nsc(S)n1	52.7
CNc1nsc([S])n1	CNc1nsc([S-])n1	69.4
C[N]c1onnc1F	C[N-]c1onnc1F	56.0